Computed tautomeric equilibria (gas phase, 298.15 K, ±1.5 kJ/mol)

tautomer A,tautomer B,ΔH (A to B) (kJ/mol),ΔG (A to B) (kJ/mol)
CC(=O)C(O)F,CC(O)=C(O)F,66.4,67.3
CC(=O)C(O)F,CC(O)C(=O)F,-29.1,-29.1
CC(=O)C(O)F,C=C(O)C(O)F,50.6,52.7
CC(=O)C(O)Oc1ccccc1,CC(O)=C(O)Oc1ccccc1,51.6,52.4
CC(=O)C(O)Oc1ccccc1,C=C(O)C(O)Oc1ccccc1,50.2,54.0
CC(=O)C(O)Oc1ccccc1,CC(O)C(=O)Oc1ccccc1,-39.2,-38.6
CC(=O)C(O)S(C)=O,C=C(O)C(O)S(C)=O,40.6,44.8
CC(=O)C(O)S(C)=O,CC(O)=C(O)S(C)=O,44.2,44.0
CC(=O)C(O)S(C)=O,CC(O)C(=O)S(C)=O,15.0,15.9
CC(=O)C(O)[N+](=O)[O-],CC(O)=C(O)[N+](=O)[O-],13.0,17.0
CC(=O)C(O)[N+](=O)[O-],C=C(O)C(O)=[N+]([O-])O,80.0,80.7
CC(=O)C(O)[N+](=O)[O-],CC(O)C(=O)[N+](=O)[O-],25.0,26.3
CC(=O)C(O)[N+](=O)[O-],C=C(O)C(O)[N+](=O)[O-],48.3,51.2
CC(=O)C(O)[Si](C)(C)C,CC(O)C(=O)[Si](C)(C)C,25.8,25.7
CC(=O)C(O)[Si](C)(C)C,C=C(O)C(O)[Si](C)(C)C,61.1,62.7
CC(=O)C(O)[Si](C)(C)C,CC(O)=C(O)[Si](C)(C)C,37.1,36.0
CC(=O)C(O)c1ccc(C#N)cc1,CC(O)C(=O)c1ccc(C#N)cc1,2.7,5.0
CC(=O)C(O)c1ccc(C#N)cc1,CC(O)=C(O)c1ccc(C#N)cc1,31.3,33.2
CC(=O)C(O)c1ccc(C#N)cc1,C=C(O)C(O)c1ccc(C#N)cc1,57.4,59.6